# Geometry (calculated, isolated molecules, Å, at the energy minimum)

23
C9H13P
H -0.3076 0.6975 -2.5423
H 0.3880 3.2686 0.1315
H 0.5173 -0.5712 -1.6188
C 0.6610 0.3416 -2.1942
H 1.3937 -3.0073 0.9969
H 1.8147 -0.6185 1.4588
H -0.7824 2.1781 -0.6031
H -0.8647 -3.7608 0.3214
C -0.1996 -0.0074 1.0590
C -1.7121 -1.7883 0.4211
H 1.2835 0.1055 -3.0566
H -0.7256 1.9011 1.8594
C 0.1712 2.2180 -0.0719
C 0.0705 1.4587 1.2574
H 1.4713 2.6512 -2.0948
H 1.0025 1.5822 1.8106
P 1.5367 1.5921 -1.1608
H -2.2769 0.2721 0.5998
C 0.5878 -2.2923 0.9075
H -2.7026 -2.1121 0.1336
C -0.6797 -2.7161 0.5271
C 0.8240 -0.9465 1.1727
C -1.4710 -0.4463 0.6858

Structure: C[P@H]CCc1ccccc1

14
C3H8N2Si
H 1.4973 -1.0396 0.4869
H -1.9618 0.8857 2.9422
H 0.9753 -0.5408 -3.1400
H 3.1807 -0.5876 -2.1705
H 1.8765 -2.5831 -2.2283
H -3.1505 1.7584 2.1516
C -0.0449 0.1002 -0.3245
H -0.1829 0.0872 1.8627
N -2.1672 1.5531 2.2072
N -1.6935 1.1978 0.9704
C 1.0510 -0.6731 -0.4345
C -0.6461 0.4580 0.9442
Si 1.8059 -1.1170 -2.0650
H -0.5398 0.5009 -1.2022

Structure: N/N=C/C=C/[SiH3]